**Vibrations (computed, gas phase, harmonic)**

CN(c1ccnnn1)[C@H]1C[C@H](CN)S[C@@H]2[C@H](CO)NCO[C@@]21CN, C14H25N7O2S

Frequencies (harmonic, cm-1): 30, 36, 60, 72, 82, 105, 120, 126, 138, 152, 170, 174, 190, 200, 225, 231, 234, 251, 261, 273, 282, 285, 319, 324, 342, 351, 366, 371, 405, 451, 462, 484, 503, 524, 543, 562, 571, 605, 642, 674, 684, 718, 733, 758, 785, 796, 832, 837, 845, 855, 864, 881, 892, 913, 940, 951, 964, 992, 999, 1015, 1023, 1028, 1035, 1057, 1069, 1072, 1081, 1093, 1098, 1125, 1131, 1135, 1149, 1157, 1164, 1172, 1182, 1195, 1210, 1227, 1242, 1250, 1263, 1266, 1285, 1290, 1320, 1320, 1334, 1345, 1352, 1360, 1368, 1371, 1382, 1401, 1407, 1416, 1420, 1424, 1431, 1433, 1454, 1486, 1491, 1495, 1497, 1507, 1511, 1514, 1519, 1531, 1579, 1626, 1655, 1666, 2985, 2995, 3018, 3032, 3040, 3051, 3053, 3057, 3059, 3070, 3110, 3110, 3113, 3118, 3135, 3140, 3168, 3192, 3237, 3503, 3506, 3531, 3584, 3595, 3778
Zero-point energy: 1096 kJ/mol
Entropy at 298.15 K (vibrations below 60 cm^-1 counted as 60): 657.1 J/(mol K)
Rotational constants (GHz): 0.361, 0.162, 0.150

CC=C=CCCl, C5H7Cl

Frequencies (harmonic, cm-1): 51, 143, 153, 209, 220, 350, 525, 562, 690, 770, 847, 898, 945, 1056, 1065, 1105, 1159, 1193, 1279, 1323, 1413, 1453, 1491, 1494, 1512, 2029, 3042, 3096, 3107, 3137, 3152, 3157, 3170
Zero-point energy: 274 kJ/mol
Entropy at 298.15 K (vibrations below 60 cm^-1 counted as 60): 357.5 J/(mol K)
Rotational constants (GHz): 7.442, 1.083, 0.994

COC(=O)[C@H]1N[C@H](C)O[C@H]2CCC[C@@H]21, C10H17NO3

Frequencies (harmonic, cm-1): 41, 80, 85, 96, 132, 152, 170, 195, 217, 248, 288, 302, 349, 388, 428, 462, 484, 528, 560, 629, 695, 748, 772, 785, 804, 843, 868, 912, 926, 965, 977, 987, 1013, 1025, 1053, 1086, 1110, 1127, 1136, 1162, 1170, 1185, 1195, 1198, 1214, 1219, 1242, 1266, 1275, 1279, 1318, 1330, 1334, 1365, 1371, 1384, 1395, 1405, 1414, 1425, 1479, 1494, 1496, 1500, 1504, 1507, 1508, 1514, 1523, 1797, 2961, 3014, 3047, 3056, 3062, 3067, 3071, 3072, 3099, 3101, 3114, 3128, 3137, 3142, 3150, 3182, 3524
Zero-point energy: 712 kJ/mol
Entropy at 298.15 K (vibrations below 60 cm^-1 counted as 60): 482.5 J/(mol K)
Rotational constants (GHz): 0.958, 0.550, 0.398